## Conformers (calculated, gas phase, atoms numbered as in the SMILES, hydrogens last, from a machine-learned potential, ±0.1 kcal/mol)

### COCC(=O)NCS(C)(=O)=O

{"conformer": "1", "shape": "C1-O2-C3-C4 -81°; O2-C3-C4-O5 162°; C3-C4-N6-C7 175°; C4-N6-C7-S8 -90°; N6-C7-S8-C9 77°", "delta_e_kcal_per_mol": 0.00}
{"conformer": "2", "shape": "C1-O2-C3-C4 -180°; O2-C3-C4-O5 180°; C3-C4-N6-C7 180°; C4-N6-C7-S8 -97°; N6-C7-S8-C9 68°", "delta_e_kcal_per_mol": 0.01}
{"conformer": "3", "shape": "C1-O2-C3-C4 175°; O2-C3-C4-O5 179°; C3-C4-N6-C7 -177°; C4-N6-C7-S8 98°; N6-C7-S8-C9 -69°", "delta_e_kcal_per_mol": 0.03}
{"conformer": "4", "shape": "C1-O2-C3-C4 -84°; O2-C3-C4-O5 167°; C3-C4-N6-C7 -176°; C4-N6-C7-S8 97°; N6-C7-S8-C9 -68°", "delta_e_kcal_per_mol": 0.82}

### C=C[C@@H](N/C=C\C(C)(C)C)c1ccc(Cl)cc1

{"conformer": "1", "shape": "C1-C2-C3-N4 6°; C2-C3-N4-C5 -164°; C3-N4-C5-C6 -142°; C5-C6-C7-C8 -180°; C2-C3-C11-C12 -44°", "delta_e_kcal_per_mol": 0.00}
{"conformer": "2", "shape": "C1-C2-C3-N4 7°; C2-C3-N4-C5 -166°; C3-N4-C5-C6 -144°; C5-C6-C7-C8 -179°; C2-C3-C11-C12 -47°", "delta_e_kcal_per_mol": 0.06}
{"conformer": "3", "shape": "C1-C2-C3-N4 -11°; C2-C3-N4-C5 -175°; C3-N4-C5-C6 152°; C5-C6-C7-C8 177°; C2-C3-C11-C12 101°", "delta_e_kcal_per_mol": 0.36}
{"conformer": "4", "shape": "C1-C2-C3-N4 -9°; C2-C3-N4-C5 -76°; C3-N4-C5-C6 -156°; C5-C6-C7-C8 65°; C2-C3-C11-C12 -59°", "delta_e_kcal_per_mol": 0.36}
{"conformer": "5", "shape": "C1-C2-C3-N4 119°; C2-C3-N4-C5 -173°; C3-N4-C5-C6 149°; C5-C6-C7-C8 114°; C2-C3-C11-C12 95°", "delta_e_kcal_per_mol": 0.46}

### c1ccc(COc2cccc(C3CC3)c2)cc1

{"conformer": "1", "shape": "C3-C4-C5-O6 27°; C4-C5-O6-C7 71°; C5-O6-C7-C8 178°; C10-C11-C12-C13 144°", "delta_e_kcal_per_mol": 0.00}
{"conformer": "2", "shape": "C3-C4-C5-O6 155°; C4-C5-O6-C7 -75°; C5-O6-C7-C8 4°; C10-C11-C12-C13 146°", "delta_e_kcal_per_mol": 0.65}
{"conformer": "3", "shape": "C3-C4-C5-O6 32°; C4-C5-O6-C7 70°; C5-O6-C7-C8 -179°; C10-C11-C12-C13 131°", "delta_e_kcal_per_mol": 1.15}
{"conformer": "4", "shape": "C3-C4-C5-O6 -89°; C4-C5-O6-C7 -180°; C5-O6-C7-C8 0°; C10-C11-C12-C13 -35°", "delta_e_kcal_per_mol": 1.21}
{"conformer": "5", "shape": "C3-C4-C5-O6 150°; C4-C5-O6-C7 -73°; C5-O6-C7-C8 -178°; C10-C11-C12-C13 52°", "delta_e_kcal_per_mol": 1.55}

### CSc1ncc(C(=O)O)c([N+](=O)[O-])n1

{"conformer": "1", "shape": "C1-S2-C3-N4 -180°; C5-C6-C7-O8 1°; C6-C7-O9-H19 -180°; C6-C10-N11-O12 91°", "delta_e_kcal_per_mol": 0.00}
{"conformer": "2", "shape": "C1-S2-C3-N4 180°; C5-C6-C7-O8 -180°; C6-C7-O9-H19 -180°; C6-C10-N11-O12 -91°", "delta_e_kcal_per_mol": 0.13}

### OCc1ccc2ccc(S)cc2n1

{"conformer": "1", "shape": "H14-O1-C2-C3 0°; O1-C2-C3-C4 -180°; C8-C9-S10-H21 -178°; hydrogen bond O1-H···N13 1.98 Å", "delta_e_kcal_per_mol": 0.00}
{"conformer": "2", "shape": "H14-O1-C2-C3 -1°; O1-C2-C3-C4 -179°; C8-C9-S10-H21 2°; hydrogen bond O1-H···N13 1.98 Å", "delta_e_kcal_per_mol": 0.28}
{"conformer": "3", "shape": "H14-O1-C2-C3 -179°; O1-C2-C3-C4 -2°; C8-C9-S10-H21 179°", "delta_e_kcal_per_mol": 2.92}
{"conformer": "4", "shape": "H14-O1-C2-C3 179°; O1-C2-C3-C4 1°; C8-C9-S10-H21 2°", "delta_e_kcal_per_mol": 3.19}

### OOCc1ccncc1

{"conformer": "1", "shape": "H10-O1-O2-C3 101°; O1-O2-C3-C4 -69°; O2-C3-C4-C5 -67°", "delta_e_kcal_per_mol": 0.00}
{"conformer": "2", "shape": "H10-O1-O2-C3 -119°; O1-O2-C3-C4 -67°; O2-C3-C4-C5 164°", "delta_e_kcal_per_mol": 0.34}
{"conformer": "3", "shape": "H10-O1-O2-C3 119°; O1-O2-C3-C4 173°; O2-C3-C4-C5 -49°", "delta_e_kcal_per_mol": 1.03}